## Isomers, computed (gas phase, 298.15 K, machine-learned potential, ±1 kJ/mol)

### C11H12O2S

isomer: relative enthalpy (kJ/mol)
C=CO[C@@H](/C=C/c1cccs1)[C@@H]1CO1: 0.0
C=CO[C@@H](/C=C/c1cccs1)[C@H]1CO1: 1.0
C=CO[C@@H](/C=C\c1cccs1)[C@H]1CO1: 2.5
C=CO[C@@H](/C=C\c1cccs1)[C@@H]1CO1: 9.8

### C12H14N2O4S2

C#C[C@@H]1CN[C@@H](S(=O)(=O)c2cccc(S(N)(=O)=O)c2)C1: 0.0
C#C[C@@H]1CN[C@H](S(=O)(=O)c2cccc(S(N)(=O)=O)c2)C1: 0.6

### C5H13NSSi

CS/C=C/N(C)C[SiH3]: 0.0
CS/C=C\N(C)C[SiH3]: 8.0